Calculated forces (±0.009 eV/Å), one bond to hydrogen stretched or pressed. Atoms in the order of the SMILES, hydrogens last

molecule	bond	relaxed length (Å)	length (Å)	force on H, away from its neighbour (eV/Å)	energy above the relaxed shape (eV)
COCN(C)C(=O)Cc1ccc(OC)cc1	C1–H17	1.092	1.005	3.636	0.145